## Effects of one substituent, computed (isolated molecules, 298.15 K, ±0.6 kcal/mol)

### Bond dissociation enthalpy

substituent: molecule; product; bond dissociation enthalpy (kcal/mol)
dimethylphosphino: C#CCCOCP(C)C; C#CC[CH2] + CP(C)C[O]; 79.3
methoxy: C#CCCOCOC; C#CC[CH2] + COC[O]; 86.1
H: C#CCCOC; C#CC[CH2] + C[O]; 86.7
isopropyl: C#CCCOCC(C)C; C#CC[CH2] + CC(C)C[O]; 86.7
formyl: C#CCCOCC=O; C#CC[CH2] + [O]CC=O; 86.9
phenyl: C#CCCOCc1ccccc1; C#CC[CH2] + [O]Cc1ccccc1; 87.0
methyl: C#CCCOCC; C#CC[CH2] + CC[O]; 87.0
4-aminophenyl: C#CCCOCc1ccc(N)cc1; C#CC[CH2] + Nc1ccc(C[O])cc1; 87.1
carboxy: C#CCCOCC(=O)O; C#CC[CH2] + [O]CC(=O)O; 87.9

4-cyanophenyl: N#CCNC(C(=O)O)c1ccc(C#N)cc1; N#CCN[C](C(=O)O)c1ccc(C#N)cc1 + [H]; 77.3
methylthio: CSC(NCC#N)C(=O)O; CS[C](NCC#N)C(=O)O + [H]; 78.4
carbamoyl: N#CCNC(C(N)=O)C(=O)O; N#CCN[C](C(N)=O)C(=O)O + [H]; 79.0
fluoromethyl: N#CCNC(CF)C(=O)O; N#CCN[C](CF)C(=O)O + [H]; 80.6
aminomethyl: N#CCNC(CN)C(=O)O; N#CCN[C](CN)C(=O)O + [H]; 81.3
H: N#CCNCC(=O)O; N#CCN[CH]C(=O)O + [H]; 82.3

### Deprotonation enthalpy

substituent: molecule; product; deprotonation enthalpy (kcal/mol)
nitro: O=[N+]([O-])c1ccc2nc(C(F)(F)F)[nH]c2c1; O=[N+]([O-])c1ccc2nc(C(F)(F)F)[n-]c2c1; 315.3
cyano: N#Cc1ccc2nc(C(F)(F)F)[nH]c2c1; N#Cc1ccc2nc(C(F)(F)F)[n-]c2c1; 316.4
methylsulfonyl: CS(=O)(=O)c1ccc2nc(C(F)(F)F)[nH]c2c1; CS(=O)(=O)c1ccc2nc(C(F)(F)F)[n-]c2c1; 317.0
formyl: O=Cc1ccc2nc(C(F)(F)F)[nH]c2c1; O=Cc1ccc2nc(C(F)(F)F)[n-]c2c1; 319.2
bromo: FC(F)(F)c1nc2ccc(Br)cc2[nH]1; FC(F)(F)c1nc2ccc(Br)cc2[n-]1; 322.8
ethynyl: C#Cc1ccc2nc(C(F)(F)F)[nH]c2c1; C#Cc1ccc2nc(C(F)(F)F)[n-]c2c1; 324.0
acetamido: CC(=O)Nc1ccc2nc(C(F)(F)F)[nH]c2c1; CC(=O)Nc1ccc2nc(C(F)(F)F)[n-]c2c1; 324.5
hydroxymethyl: OCc1ccc2nc(C(F)(F)F)[nH]c2c1; OCc1ccc2nc(C(F)(F)F)[n-]c2c1; 325.4
aminomethyl: NCc1ccc2nc(C(F)(F)F)[nH]c2c1; NCc1ccc2nc(C(F)(F)F)[n-]c2c1; 327.4
hydroxy: Oc1ccc2nc(C(F)(F)F)[nH]c2c1; Oc1ccc2nc(C(F)(F)F)[n-]c2c1; 328.9
tert-butyl: CC(C)(C)c1ccc2nc(C(F)(F)F)[nH]c2c1; CC(C)(C)c1ccc2nc(C(F)(F)F)[n-]c2c1; 329.2
methoxy: COc1ccc2nc(C(F)(F)F)[nH]c2c1; COc1ccc2nc(C(F)(F)F)[n-]c2c1; 329.4